Calculated acidities (gas phase, 298.15 K, ±0.5 kcal/mol)

[N-]=[N+]=CCC(O)CO:

{"ion_formed": "[N-]=[N+]=CCC([O-])CO", "atom": "O", "deprotonation_enthalpy_kcal_per_mol": 355.1}
{"ion_formed": "[N-]=[N+]=CCC(O)C[O-]", "atom": "O", "deprotonation_enthalpy_kcal_per_mol": 358.3}

CCCNC(=O)CC(C)(C)C:

{"ion_formed": "CCC[N-]C(=O)CC(C)(C)C", "atom": "N", "deprotonation_enthalpy_kcal_per_mol": 357.9}
{"ion_formed": "CCCNC(=O)[CH-]C(C)(C)C", "atom": "C", "deprotonation_enthalpy_kcal_per_mol": 373.9}